## Calculated bond dissociation enthalpies (gas phase, 298.15 K, from a machine-learned potential, ±0.03 eV)

### N#Cc1ccc(CC(=O)SCOC(F)(F)F)cc1

bond,radicals formed,bond dissociation enthalpy (eV)
C-C,[C]#N + O=C(Cc1cc[c]cc1)SCOC(F)(F)F,5.789
C-F,N#Cc1ccc(CC(=O)SCO[C](F)F)cc1 + [F],5.548
C-H,N#Cc1[c]cc(CC(=O)SCOC(F)(F)F)cc1 + [H],4.973
C-H,N#Cc1c[c]c(CC(=O)SCOC(F)(F)F)cc1 + [H],4.924
C-O,N#Cc1ccc(CC(=O)SC[O])cc1 + F[C](F)F,4.412
C-C,N#Cc1cc[c]cc1 + [CH2]C(=O)SCOC(F)(F)F,4.232
C-H,N#Cc1ccc(CC(=O)S[CH]OC(F)(F)F)cc1 + [H],4.210
C-O,[CH2]SC(=O)Cc1ccc(C#N)cc1 + [O]C(F)(F)F,3.841
C-H,N#Cc1ccc([CH]C(=O)SCOC(F)(F)F)cc1 + [H],3.625
C-S,N#Cc1ccc(CC(=O)[S])cc1 + [CH2]OC(F)(F)F,3.240
C-S,N#Cc1ccc(C[C]=O)cc1 + FC(F)(F)OC[S],3.228
C-C,[CH2]c1ccc(C#N)cc1 + O=[C]SCOC(F)(F)F,2.998

### C=CS(=O)(=O)CCOc1ccccc1

bond,radicals formed,bond dissociation enthalpy (eV)
C-H,C=CS(=O)(=O)CCOc1cc[c]cc1 + [H],4.936
C-H,C=CS(=O)(=O)CCOc1[c]cccc1 + [H],4.888
C-H,C=CS(=O)(=O)CCOc1c[c]ccc1 + [H],4.887
C-H,C=[C]S(=O)(=O)CCOc1ccccc1 + [H],4.873
C-H,[CH]=CS(=O)(=O)CCOc1ccccc1 + [H],4.815
C-O,C=CS(=O)(=O)CC[O] + [c]1ccccc1,4.447
C-H,C=CS(=O)(=O)[CH]COc1ccccc1 + [H],4.429
C-H,C=CS(=O)(=O)C[CH]Oc1ccccc1 + [H],4.124
C-C,[CH2]S(=O)(=O)C=C + [CH2]Oc1ccccc1,3.940
C-S,[CH]=C + O=[S](=O)CCOc1ccccc1,3.478
C-S,C=C[S](=O)=O + [CH2]COc1ccccc1,3.150
C-O,[CH2]CS(=O)(=O)C=C + [O]c1ccccc1,2.880

### CC(C)(C)CC(=O)ON=CCCO

bond,radicals formed,bond dissociation enthalpy (eV)
O-H,CC(C)(C)CC(=O)ON=CCC[O] + [H],4.669
C-H,CC(C)(C)CC(=O)ON=[C]CCO + [H],4.468
C-H,[CH2]C(C)(C)CC(=O)ON=CCCO + [H],4.455
C-C,[CH]=NOC(=O)CC(C)(C)C + [CH2]CO,4.331
C-H,CC(C)(C)[CH]C(=O)ON=CCCO + [H],4.267
C-O,[CH2]CC=NOC(=O)CC(C)(C)C + [OH],4.217
C-H,CC(C)(C)CC(=O)ON=CC[CH]O + [H],4.136
C-C,[CH2]C(C)(C)C + O=[C]ON=CCCO,4.009
C-H,CC(C)(C)CC(=O)ON=C[CH]CO + [H],3.829
C-C,[CH3] + C[C](C)CC(=O)ON=CCCO,3.776
C-C,C[C](C)C + [CH2]C(=O)ON=CCCO,3.611
C-C,[CH2]C=NOC(=O)CC(C)(C)C + [CH2]O,3.310
C-O,CC(C)(C)C[C]=O + [O]N=CCCO,3.263
N-O,CC(C)(C)CC([O])=O + [N]=CCCO,2.226

### CC(=O)NC1CCNC2CCCCC21CCCc1ccno1

bond,radicals formed,bond dissociation enthalpy (eV)
C-H,CC(=O)NC1CCNC2CCCCC21CCCc1[c]cno1 + [H],5.257
C-H,CC(=O)NC1CCNC2CCCCC21CCCc1c[c]no1 + [H],5.050
C-C,[CH2]CCC12CCCCC1NCCC2NC(C)=O + [c]1ccno1,4.908
N-H,CC(=O)[N]C1CCNC2CCCCC12CCCc1ccno1 + [H],4.601
C-H,CC(=O)NC1[CH]CNC2CCCCC12CCCc1ccno1 + [H],4.350
C-H,CC(=O)NC1CCNC2C[CH]CCC21CCCc1ccno1 + [H],4.284
C-H,CC(=O)NC1CCNC2CCC[CH]C21CCCc1ccno1 + [H],4.282
C-H,CC(=O)NC1CCNC2CCCCC21C[CH]Cc1ccno1 + [H],4.282
C-H,CC(=O)NC1CCNC2[CH]CCCC21CCCc1ccno1 + [H],4.273
C-H,[CH2]C(=O)NC1CCNC2CCCCC21CCCc1ccno1 + [H],4.268
C-H,CC(=O)NC1CCNC2CC[CH]CC21CCCc1ccno1 + [H],4.249
C-N,C[C]=O + [NH]C1CCNC2CCCCC12CCCc1ccno1,4.198
C-N,CC([NH])=O + [CH]1CCNC2CCCCC12CCCc1ccno1,4.139
C-H,CC(=O)NC1CCNC2CCCCC21[CH]CCc1ccno1 + [H],4.130
N-H,CC(=O)NC1CC[N]C2CCCCC21CCCc1ccno1 + [H],4.120
C-H,CC(=O)N[C]1CCNC2CCCCC12CCCc1ccno1 + [H],3.991
C-H,CC(=O)NC1C[CH]NC2CCCCC21CCCc1ccno1 + [H],3.989
C-H,CC(=O)NC1CCN[C]2CCCCC21CCCc1ccno1 + [H],3.948
C-H,CC(=O)NC1CCNC2CCCCC21CC[CH]c1ccno1 + [H],3.863
C-C,[CH3] + O=[C]NC1CCNC2CCCCC12CCCc1ccno1,3.801
C-C,[CH2]C12CCCCC1NCCC2NC(C)=O + [CH2]Cc1ccno1,3.749
C-C,CC(=O)NC1CCNC2CCCC[C]21 + [CH2]CCc1ccno1,3.702
C-C,[CH2]CC12CCCCC1NCCC2NC(C)=O + [CH2]c1ccno1,3.313